## Conformers of O=C(O[C@H]1CC[C@H]2NCC[C@@H]2OC1)c1ccccc1 (calculated, isolated molecules, atoms numbered as in the SMILES, hydrogens last, from a machine-learned potential, ±0.1 kcal/mol)

| conformer | shape | energy above the lowest (kcal/mol) |
| --- | --- | --- |
| 1 | O1-C2-O3-C4 1°; C2-O3-C4-C5 82°; O1-C2-C14-C15 3° | 0.00 |
| 2 | O1-C2-O3-C4 -1°; C2-O3-C4-C5 152°; O1-C2-C14-C15 179° | 0.85 |
| 3 | O1-C2-O3-C4 0°; C2-O3-C4-C5 81°; O1-C2-C14-C15 177° | 0.87 |
| 4 | O1-C2-O3-C4 0°; C2-O3-C4-C5 155°; O1-C2-C14-C15 2° | 1.81 |
| 5 | O1-C2-O3-C4 -3°; C2-O3-C4-C5 -63°; O1-C2-C14-C15 177° | 2.55 |